**Conformers of O=C(/C=N\O)Oc1conn1 (calculated, gas phase, atoms numbered as in the SMILES, hydrogens last, ±0.1 kcal/mol)**

conformer: shape, relative energy (kcal/mol)
1: O1-C2-C3-N4 178°; C3-N4-O5-H13 -180°; O1-C2-O6-C7 0°; C2-O6-C7-C8 -1°, 0.00
2: O1-C2-C3-N4 124°; C3-N4-O5-H13 -179°; O1-C2-O6-C7 0°; C2-O6-C7-C8 -100°, 2.06
3: O1-C2-C3-N4 110°; C3-N4-O5-H13 -177°; O1-C2-O6-C7 169°; C2-O6-C7-C8 123°, 3.62